Conformers of C[Si](C)(C)[C@@]1([C@H](O)[N+](=O)[O-])CCCC[C@H]1C(F)(F)F (calculated, gas phase, atoms numbered as in the SMILES, hydrogens last, ±0.1 kcal/mol)

{"conformer": "1", "shape": "C1-Si2-C5-C6 155°; Si2-C5-C6-O7 -170°; C5-C6-O7-H30 -92°; C5-C6-N8-O9 -80°; C14-C15-C16-F17 180°; Si2 on C5 axial; C6 on C5 equatorial; C16 on C15 equatorial; hydrogen bond O7-H···O10 1.98 Å", "delta_e_kcal_per_mol": 0.00}
{"conformer": "2", "shape": "C1-Si2-C5-C6 74°; Si2-C5-C6-O7 69°; C5-C6-O7-H30 -65°; C5-C6-N8-O9 102°; C14-C15-C16-F17 -168°; Si2 on C5 equatorial; C6 on C5 axial; C16 on C15 axial", "delta_e_kcal_per_mol": 2.27}
{"conformer": "3", "shape": "C1-Si2-C5-C6 165°; Si2-C5-C6-O7 -68°; C5-C6-O7-H30 -61°; C5-C6-N8-O9 79°; C14-C15-C16-F17 74°; Si2 on C5 axial; C6 on C5 equatorial; C16 on C15 equatorial", "delta_e_kcal_per_mol": 2.89}
{"conformer": "4", "shape": "C1-Si2-C5-C6 60°; Si2-C5-C6-O7 -62°; C5-C6-O7-H30 -52°; C5-C6-N8-O9 82°; C14-C15-C16-F17 177°", "delta_e_kcal_per_mol": 3.68}